**Conformers of NCc1cnc(C(N)=O)cn1, calculated (gas phase, atoms numbered as in the SMILES, hydrogens last, ±0.004 eV)**

conformer: shape | ΔE (eV)
1: H12-N1-C2-C3 54°; N1-C2-C3-C4 127°; N5-C6-C7-N8 0°; C6-C7-N8-H17 0° | 0.000
2: H12-N1-C2-C3 167°; N1-C2-C3-C4 -19°; N5-C6-C7-N8 0°; C6-C7-N8-H17 180° | 0.006
3: H12-N1-C2-C3 -56°; N1-C2-C3-C4 -178°; N5-C6-C7-N8 -148°; C6-C7-N8-H17 24° | 0.366